Conformers (computed, isolated molecules, atoms numbered as in the SMILES, hydrogens last, from a machine-learned potential, ±0.4 kJ/mol):

**CCO[C@@H](CO)n1cnnc1C(C)(C)C**

conformer,shape,relative energy (kJ/mol)
1,C1-C2-O3-C4 -84°; C2-O3-C4-C5 165°; O3-C4-C5-O6 52°; C4-C5-O6-H24 -58°; O3-C4-N7-C8 -46°,0.0
2,C1-C2-O3-C4 82°; C2-O3-C4-C5 160°; O3-C4-C5-O6 53°; C4-C5-O6-H24 -59°; O3-C4-N7-C8 -47°,2.3
3,C1-C2-O3-C4 176°; C2-O3-C4-C5 165°; O3-C4-C5-O6 -69°; C4-C5-O6-H24 -84°; O3-C4-N7-C8 -45°,5.1
4,C1-C2-O3-C4 169°; C2-O3-C4-C5 75°; O3-C4-C5-O6 46°; C4-C5-O6-H24 -38°; O3-C4-N7-C8 -85°; hydrogen bond O6-H···O3 2.20 Å,6.9
5,C1-C2-O3-C4 -84°; C2-O3-C4-C5 166°; O3-C4-C5-O6 61°; C4-C5-O6-H24 170°; O3-C4-N7-C8 -46°,10.8

**C[S@@](=O)CBC(C)(C)C**

conformer,shape,relative energy (kJ/mol)
1,C1-S2-C4-B5 65°; S2-C4-B5-C6 -162°; C4-B5-C6-C7 125°,0.0
2,C1-S2-C4-B5 -75°; S2-C4-B5-C6 -125°; C4-B5-C6-C7 -21°,0.5
3,C1-S2-C4-B5 -64°; S2-C4-B5-C6 -175°; C4-B5-C6-C7 -1°,4.4

**N#CC/N=C/CC=O**

conformer,shape,relative energy (kJ/mol)
1,C2-C3-N4-C5 -121°; N4-C5-C6-C7 124°; C5-C6-C7-O8 1°,0.0
2,C2-C3-N4-C5 -119°; N4-C5-C6-C7 -7°; C5-C6-C7-O8 126°,3.9
3,C2-C3-N4-C5 119°; N4-C5-C6-C7 95°; C5-C6-C7-O8 121°,4.9
4,C2-C3-N4-C5 -122°; N4-C5-C6-C7 101°; C5-C6-C7-O8 109°,5.0

**C=C[C@@H](NC(C)=O)OC(=O)CCCO**

conformer,shape,relative energy (kJ/mol)
1,C1-C2-C3-N4 127°; C2-C3-N4-C5 -169°; C3-N4-C5-C6 -176°; C2-C3-O8-C9 100°; C3-O8-C9-O10 -9°; hydrogen bond O14-H···O7 2.01 Å,0.0
2,C1-C2-C3-N4 132°; C2-C3-N4-C5 -165°; C3-N4-C5-C6 14°; C2-C3-O8-C9 88°; C3-O8-C9-O10 4°; hydrogen bond O14-H···O10 2.26 Å,3.6
3,C1-C2-C3-N4 130°; C2-C3-N4-C5 -160°; C3-N4-C5-C6 -176°; C2-C3-O8-C9 88°; C3-O8-C9-O10 -3°,4.0
4,C1-C2-C3-N4 112°; C2-C3-N4-C5 50°; C3-N4-C5-C6 172°; C2-C3-O8-C9 165°; C3-O8-C9-O10 0°,5.8
5,C1-C2-C3-N4 16°; C2-C3-N4-C5 -161°; C3-N4-C5-C6 16°; C2-C3-O8-C9 85°; C3-O8-C9-O10 -1°,7.5

**NCS[C@@H]1C[C@H]2CCC[C@H]21**

conformer,shape,relative energy (kJ/mol)
1,H11-N1-C2-S3 66°; N1-C2-S3-C4 -69°; C2-S3-C4-C5 -70°,0.0
2,H11-N1-C2-S3 62°; N1-C2-S3-C4 -69°; C2-S3-C4-C5 -175°,0.4
3,H11-N1-C2-S3 178°; N1-C2-S3-C4 63°; C2-S3-C4-C5 -85°,7.5
4,H11-N1-C2-S3 172°; N1-C2-S3-C4 83°; C2-S3-C4-C5 59°,10.1
5,H11-N1-C2-S3 67°; N1-C2-S3-C4 -67°; C2-S3-C4-C5 -69°,10.2

**O/N=C/c1cnc(CNO)nc1**

conformer,shape,relative energy (kJ/mol)
1,H13-O1-N2-C3 -180°; N2-C3-C4-C5 1°; N6-C7-C8-N9 42°; C7-C8-N9-O10 58°; C8-N9-O10-H19 123°,0.0
2,H13-O1-N2-C3 180°; N2-C3-C4-C5 0°; N6-C7-C8-N9 -163°; C7-C8-N9-O10 -76°; C8-N9-O10-H19 87°; hydrogen bond O10-H···N11 2.20 Å,3.0
3,H13-O1-N2-C3 -180°; N2-C3-C4-C5 -178°; N6-C7-C8-N9 -162°; C7-C8-N9-O10 -77°; C8-N9-O10-H19 88°; hydrogen bond O10-H···N11 2.20 Å,3.2
4,H13-O1-N2-C3 180°; N2-C3-C4-C5 178°; N6-C7-C8-N9 139°; C7-C8-N9-O10 165°; C8-N9-O10-H19 124°,4.4
5,H13-O1-N2-C3 179°; N2-C3-C4-C5 -3°; N6-C7-C8-N9 144°; C7-C8-N9-O10 164°; C8-N9-O10-H19 125°,4.6